Distorted molecules, computed positions (bohr) and forces (hartree/bohr, ±0.00018). Atoms in the order of the SMILES, hydrogens last

C#CCC(O)(O)CCN

Energy above the relaxed shape: 0.0419 hartree

atom x y z Fx Fy Fz
C1 5.433 4.927 -0.251 -0.0676 -0.0207 0.0061
C2 3.251 4.294 -0.146 0.0075 0.0128 -0.0055
C3 0.624 3.579 -0.058 0.0369 -0.0675 -0.1110
C4 0.514 0.591 0.026 -0.0487 0.0225 0.0382
O5 1.471 -0.427 -2.064 0.0026 -0.0336 -0.0459
O6 1.808 -0.263 2.141 -0.1279 -0.0370 0.0329
C7 -2.339 -0.165 0.545 0.0407 -0.0359 0.0106
C8 -2.596 -3.091 0.928 0.0071 0.0300 0.0137
N9 -1.874 -4.399 -1.352 -0.0021 -0.0024 -0.0167
H10 7.218 5.427 -0.434 0.0705 0.0195 -0.0055
H11 -0.394 4.075 -1.870 0.0117 0.0021 0.0217
H12 -0.190 4.262 1.439 -0.0506 0.0388 0.0836
H13 0.741 -2.190 -2.253 0.0092 0.0268 0.0065
H14 3.390 0.111 2.015 0.1351 0.0330 -0.0136
H15 -2.924 0.743 2.273 -0.0066 0.0067 0.0007
H16 -3.415 0.285 -1.067 -0.0171 0.0152 -0.0170
H17 -4.483 -3.499 1.584 -0.0110 -0.0026 -0.0010
H18 -1.353 -3.635 2.468 0.0042 -0.0013 -0.0019
H19 -1.541 -6.243 -0.999 -0.0029 -0.0011 -0.0037
H20 -3.261 -4.227 -2.695 0.0091 -0.0055 0.0079

Bond to hydrogen, length, relaxed length, force on H away from its neighbour:
C1–H10 1.863 2.006 0.0733
C3–H11 2.137 2.060 -0.0235
C3–H12 1.836 2.061 0.1050
O5–H13 1.917 1.839 -0.0288
O6–H14 1.630 1.820 0.1397
C7–H15 2.038 2.062 0.0055
C7–H16 1.990 2.064 0.0265
C8–H17 2.039 2.068 0.0104
C8–H18 2.052 2.054 0.0015
N9–H19 1.907 1.910 -0.0001
N9–H20 1.938 1.912 -0.0125

C=CC/C=C\C=C\[Si](C)(C)C

Energy above the relaxed shape: 0.3592 hartree

atom x y z Fx Fy Fz
C1 6.678 1.516 -2.509 0.0434 0.1112 0.0583
C2 6.436 -0.727 -3.198 -0.0366 -0.1090 -0.1367
C3 3.894 -1.341 -5.167 -0.0130 0.1069 0.3490
C4 2.257 0.858 -5.384 0.0928 -0.0111 -0.1040
C5 0.234 1.512 -4.314 -0.0049 -0.0900 0.1480
C6 -0.146 0.116 -1.571 -0.2177 0.1941 -0.0606
C7 -2.615 0.932 -0.040 0.1281 0.0638 -0.2054
Si8 -3.195 -0.353 2.673 0.0521 -0.0155 0.1444
C9 -2.912 2.178 5.212 -0.1071 -0.0608 0.0547
C10 -1.009 -2.857 3.717 0.0387 0.0149 0.0500
C11 -6.132 -1.557 2.521 -0.1520 -0.0115 0.0800
H12 5.438 3.173 -2.593 -0.0052 -0.0170 -0.0036
H13 8.479 1.967 -1.616 -0.0020 0.0040 0.0033
H14 8.001 -2.106 -3.689 -0.0195 0.0173 0.0260
H15 3.234 -2.765 -3.867 -0.0217 -0.0105 -0.0034
H16 4.126 -2.026 -6.616 0.0658 -0.1247 -0.2707
H17 3.037 1.782 -7.134 -0.0213 0.0079 0.0145
H18 -0.788 2.971 -4.785 -0.0583 0.0748 -0.0186
H19 0.834 -1.194 -0.911 0.0919 -0.1154 0.0513
H20 -3.677 2.691 -0.878 0.0214 -0.0398 0.0136
H21 -1.511 3.204 5.673 0.1449 0.0527 0.0108
H22 -3.216 1.693 7.527 -0.0073 -0.0039 -0.0619
H23 -3.892 3.962 5.111 -0.0396 -0.0002 -0.0144
H24 -0.655 -4.409 2.599 -0.0060 -0.0382 -0.0365
H25 1.054 -2.041 3.667 -0.0358 -0.0092 0.0184
H26 -1.585 -3.817 5.658 0.0166 0.0304 -0.0345
H27 -6.820 -2.168 4.711 0.0233 0.0063 -0.0544
H28 -6.717 -3.081 1.309 0.0028 -0.0033 -0.0062
H29 -7.651 0.044 2.432 0.0262 -0.0240 -0.0114

Bond to hydrogen, length, relaxed length, force on H away from its neighbour:
C1–H12 2.071 2.043 -0.0103
C1–H13 2.060 2.041 0.0006
C2–H14 2.143 2.050 -0.0313
C3–H15 2.038 2.064 0.0122
C3–H16 1.619 2.064 0.3044
C4–H17 2.127 2.047 -0.0163
C5–H18 1.843 2.051 0.0963
C6–H19 1.764 2.049 0.1559
C7–H20 2.219 2.061 -0.0469
C9–H21 1.797 2.060 0.1459
C9–H22 2.385 2.062 -0.0584
C9–H23 2.038 2.060 0.0196
C10–H24 1.945 2.061 0.0504
C10–H25 2.219 2.061 -0.0371
C10–H26 2.241 2.062 -0.0472
C11–H27 2.375 2.062 -0.0585
C11–H28 2.033 2.061 0.0054
C11–H29 2.209 2.061 -0.0350

Nc1cccc(Cc2ccc(Cl)cc2)c1

Energy above the relaxed shape: 0.0810 hartree

atom x y z Fx Fy Fz
N1 4.673 5.258 -0.498 0.0687 -0.0406 -0.0546
C2 2.285 4.851 -0.077 -0.1214 -0.0562 0.0479
C3 0.829 6.256 1.777 0.0713 0.0197 -0.0327
C4 -1.656 5.706 2.160 -0.0528 0.0349 0.0435
C5 -2.945 3.719 1.043 0.0348 -0.0268 -0.0108
C6 -1.428 1.945 -0.480 -0.0711 0.0626 0.0387
C7 -2.730 -0.194 -1.615 -0.0112 0.0075 -0.0157
C8 -1.507 -2.513 -0.987 0.0451 -0.0878 -0.0365
C9 -0.666 -4.322 -2.886 0.0121 -0.0308 0.0903
C10 0.522 -6.757 -2.084 -0.0371 0.0844 -0.0942
C11 0.975 -7.082 0.346 0.0243 -0.0704 0.0379
Cl12 2.361 -10.072 1.147 -0.0025 0.0119 0.0007
C13 0.197 -5.574 2.238 -0.0260 0.0647 0.0057
C14 -0.993 -3.225 1.437 0.0075 -0.0212 0.0762
C15 0.953 2.501 -0.992 0.0833 0.0546 -0.0077
H16 5.568 6.260 0.742 0.0197 0.0227 0.0237
H17 5.743 3.694 -1.143 -0.0210 0.0326 0.0112
H18 1.871 7.966 2.673 -0.0251 -0.0314 -0.0126
H19 -2.690 7.083 3.601 0.0183 -0.0343 -0.0339
H20 -4.901 3.274 1.457 0.0026 0.0031 -0.0009
H21 -2.757 -0.002 -3.638 -0.0048 0.0027 -0.0104
H22 -4.621 -0.292 -0.932 -0.0185 0.0034 0.0023
H23 -1.053 -3.992 -4.755 -0.0062 0.0061 -0.0446
H24 1.013 -7.974 -3.665 0.0028 -0.0043 0.0128
H25 0.433 -5.993 4.256 0.0003 0.0019 -0.0145
H26 -1.573 -2.015 3.088 0.0046 -0.0082 -0.0227
H27 2.026 1.273 -2.239 0.0022 -0.0009 0.0011

Bond to hydrogen, length, relaxed length, force on H away from its neighbour:
N1–H16 1.828 1.902 0.0382
N1–H17 2.002 1.902 -0.0403
C3–H18 2.194 2.046 -0.0415
C4–H19 2.245 2.044 -0.0512
C5–H20 2.048 2.045 -0.0033
C7–H21 2.032 2.063 0.0107
C7–H22 2.013 2.064 0.0180
C9–H23 1.937 2.044 0.0453
C10–H24 2.055 2.041 -0.0066
C13–H25 2.075 2.041 -0.0145
C14–H26 2.128 2.044 -0.0235
C15–H27 2.053 2.050 0.0010